Calculated tautomeric equilibria (gas phase, 298.15 K, ±2 kJ/mol):

{"tautomer_a": "CS(=O)C(CC=O)CC=C(O)O", "tautomer_b": "CS(=O)C(CC=O)CCC(=O)O", "delta_h_a_to_b_kj_per_mol": -87, "delta_g_a_to_b_kj_per_mol": -88, "b_at_equilibrium": ">99"}
{"tautomer_a": "CS(=O)C(C=CO)CC=C(O)O", "tautomer_b": "CS(=O)C(CC=O)CCC(=O)O", "delta_h_a_to_b_kj_per_mol": -87, "delta_g_a_to_b_kj_per_mol": -94, "b_at_equilibrium": ">99"}
{"tautomer_a": "CS(=O)C(C=CO)CCC(=O)O", "tautomer_b": "CS(=O)C(CC=O)CCC(=O)O", "delta_h_a_to_b_kj_per_mol": -25, "delta_g_a_to_b_kj_per_mol": -28, "b_at_equilibrium": ">99"}
{"tautomer_a": "CSC(C=CO)CC(F)(F)F", "tautomer_b": "CSC(CC=O)CC(F)(F)F", "delta_h_a_to_b_kj_per_mol": -22, "delta_g_a_to_b_kj_per_mol": -23, "b_at_equilibrium": ">99"}